Reaction enthalpies from bond strengths, calculated (isolated molecules, 298.15 K, bond dissociation enthalpies in kJ/mol, ±2 kJ/mol)

CCC(=O)COC + ClCl -> Cl + COCC(=O)CCCl; broken H-C in CCC(=O)COC 425.0, Cl-Cl in ClCl 242.0; formed H-Cl in Cl 431.1, C-Cl in COCC(=O)CCCl 352.6; ΔH 667.0 - 783.7 = -116.7 kJ/mol